# Electron affinities of radicals, computed (gas phase, 298.15 K, machine-learned potential, ±1.9 kJ/mol)

radical	anion	electron affinity (kJ/mol)
CC1[N]CCC1C=NO	CC1[N-]CCC1C=NO	99
[NH]CCC(N)CCl	[NH-]CCC(N)CCl	121
[NH]C(CCl)CCN	[NH-]C(CCl)CCN	155
CC1NCCC1C=N[O]	CC1NCCC1C=N[O-]	160
[CH2]C(=O)NCPCCl	[CH2-]C(=O)NCPCCl	194
COCNCC[O]	COCNCC[O-]	212
[O]CCC1C=CCOO1	[O-]CCC1C=CCOO1	212
O=C(O)[CH]C[N+](=O)[O-]	O=C(O)[CH-]C[N+](=O)[O-]	249
CCC1=N[N]C(C)=C1	CCc1cc(C)[n-]n1	253
CC(=O)[N]CPCCl	CC(=O)[N-]CPCCl	289
[O]C(=O)CC[N+](=O)[O-]	O=C([O-])CC[N+](=O)[O-]	388